## Bond dissociation enthalpies, computed (isolated molecules, 298.15 K, machine-learned potential, ±2 kJ/mol)

### N=CS

bond: radicals formed; bond dissociation enthalpy (kJ/mol)
C-S: [CH]=N + sulfanyl radical, [SH]; 320.1
N-H: [N]=CS + hydrogen atom, [H]; 382.0
C-H: N=[C]S + hydrogen atom, [H]; 392.0
S-H: N=C[S] + hydrogen atom, [H]; 367.7

### C1CC2COC2CO1

C-H: [CH]1CC2COC2CO1 + hydrogen atom, [H]; 401.8
C-H: [CH]1COCC2OCC12 + hydrogen atom, [H]; 403.8
C-H: C1C[C]2COC2CO1 + hydrogen atom, [H]; 418.5
C-H: [CH]1OC2COCCC12 + hydrogen atom, [H]; 401.7
C-H: C1CC2CO[C]2CO1 + hydrogen atom, [H]; 397.6
C-H: [CH]1OCCC2COC12 + hydrogen atom, [H]; 380.4

### C=CC1CNC(C)C1

C-C: vinyl radical, [CH]=C + CC1C[CH]CN1; 410.5
C-C: C=CC1C[CH]NC1 + methyl radical, [CH3]; 343.2
C-H: [CH]=CC1CNC(C)C1 + hydrogen atom, [H]; 464.9
C-H: C=[C]C1CNC(C)C1 + hydrogen atom, [H]; 450.5
C-H: C=C[C]1CNC(C)C1 + hydrogen atom, [H]; 343.0
C-H: C=CC1[CH]NC(C)C1 + hydrogen atom, [H]; 384.9
N-H: C=CC1C[N]C(C)C1 + hydrogen atom, [H]; 384.4
C-H: C=CC1CN[C](C)C1 + hydrogen atom, [H]; 378.0
C-H: [CH2]C1CC(C=C)CN1 + hydrogen atom, [H]; 425.8
C-H: C=CC1[CH]C(C)NC1 + hydrogen atom, [H]; 409.6

### NC(=O)c1ccc(S)nn1

C-N: amino radical, [NH2] + O=[C]c1ccc(S)nn1; 443.1
C-C: N[C]=O + Sc1cc[c]nn1; 426.8
C-S: NC(=O)c1cc[c]nn1 + sulfanyl radical, [SH]; 363.5
N-H: [NH]C(=O)c1ccc(S)nn1 + hydrogen atom, [H]; 488.9
C-H: NC(=O)c1[c]cc(S)nn1 + hydrogen atom, [H]; 480.0
C-H: NC(=O)c1c[c]c(S)nn1 + hydrogen atom, [H]; 469.3
S-H: NC(=O)c1ccc([S])nn1 + hydrogen atom, [H]; 367.6

### CSC(=O)COc1ccccc1

C-S: methyl radical, [CH3] + O=C([S])COc1ccccc1; 325.5
C-S: C[S] + O=[C]COc1ccccc1; 318.2
C-C: CS[C]=O + [CH2]Oc1ccccc1; 330.0
C-O: [CH2]C(=O)SC + phenoxy radical, [O]c1ccccc1; 250.2
C-O: CSC(=O)C[O] + phenyl radical, [c]1ccccc1; 424.8
C-H: [CH2]SC(=O)COc1ccccc1 + hydrogen atom, [H]; 400.5
C-H: CSC(=O)[CH]Oc1ccccc1 + hydrogen atom, [H]; 367.8
C-H: CSC(=O)COc1[c]cccc1 + hydrogen atom, [H]; 471.3
C-H: CSC(=O)COc1c[c]ccc1 + hydrogen atom, [H]; 471.3
C-H: CSC(=O)COc1cc[c]cc1 + hydrogen atom, [H]; 475.9

### COC(=O)c1nc(C#N)cs1

C-O: methyl radical, [CH3] + N#Cc1csc(C([O])=O)n1; 380.8
C-O: methoxy radical, C[O] + N#Cc1csc([C]=O)n1; 422.9
C-C: CO[C]=O + N#Cc1cs[c]n1; 435.9
C-C: COC(=O)c1n[c]cs1 + [C]#N; 553.5
C-H: [CH2]OC(=O)c1nc(C#N)cs1 + hydrogen atom, [H]; 417.7
C-H: COC(=O)c1nc(C#N)[c]s1 + hydrogen atom, [H]; 501.6